Calculated conformers (gas phase, atoms numbered as in the SMILES, hydrogens last, from a machine-learned potential, ±0.1 kcal/mol):

C#CCCN(C)/C=C/CCl

| conformer | shape | ΔE (kcal/mol) |
| --- | --- | --- |
| 1 | C2-C3-C4-N5 179°; C3-C4-N5-C6 69°; C4-N5-C7-C8 153°; C7-C8-C9-Cl10 111° | 0.00 |
| 2 | C2-C3-C4-N5 179°; C3-C4-N5-C6 70°; C4-N5-C7-C8 153°; C7-C8-C9-Cl10 -107° | 0.02 |
| 3 | C2-C3-C4-N5 -64°; C3-C4-N5-C6 -66°; C4-N5-C7-C8 -158°; C7-C8-C9-Cl10 108° | 0.43 |
| 4 | C2-C3-C4-N5 -70°; C3-C4-N5-C6 78°; C4-N5-C7-C8 156°; C7-C8-C9-Cl10 -106° | 0.61 |
| 5 | C2-C3-C4-N5 -178°; C3-C4-N5-C6 -76°; C4-N5-C7-C8 10°; C7-C8-C9-Cl10 110° | 0.67 |

C#CCCN(C)/C=C\CCl

| conformer | shape | ΔE (kcal/mol) |
| --- | --- | --- |
| 1 | C2-C3-C4-N5 62°; C3-C4-N5-C6 66°; C4-N5-C7-C8 163°; C7-C8-C9-Cl10 91° | 0.00 |
| 2 | C2-C3-C4-N5 -67°; C3-C4-N5-C6 86°; C4-N5-C7-C8 161°; C7-C8-C9-Cl10 95° | 0.17 |
| 3 | C2-C3-C4-N5 -65°; C3-C4-N5-C6 89°; C4-N5-C7-C8 160°; C7-C8-C9-Cl10 95° | 0.17 |
| 4 | C2-C3-C4-N5 63°; C3-C4-N5-C6 77°; C4-N5-C7-C8 -174°; C7-C8-C9-Cl10 -93° | 0.98 |

CN(/C=C/OC(F)(F)F)Cc1ccco1

| conformer | shape | ΔE (kcal/mol) |
| --- | --- | --- |
| 1 | C1-N2-C3-C4 -9°; C3-C4-O5-C6 -119°; C4-O5-C6-F7 63°; C1-N2-C10-C11 -66°; N2-C10-C11-C12 100° | 0.00 |
| 2 | C1-N2-C3-C4 -7°; C3-C4-O5-C6 114°; C4-O5-C6-F7 57°; C1-N2-C10-C11 -63°; N2-C10-C11-C12 109° | 0.16 |
| 3 | C1-N2-C3-C4 5°; C3-C4-O5-C6 -123°; C4-O5-C6-F7 62°; C1-N2-C10-C11 63°; N2-C10-C11-C12 87° | 0.31 |
| 4 | C1-N2-C3-C4 5°; C3-C4-O5-C6 -115°; C4-O5-C6-F7 -176°; C1-N2-C10-C11 64°; N2-C10-C11-C12 40° | 0.79 |
| 5 | C1-N2-C3-C4 -149°; C3-C4-O5-C6 178°; C4-O5-C6-F7 178°; C1-N2-C10-C11 63°; N2-C10-C11-C12 88° | 2.35 |

CSCC(=O)C(=O)CCCO

| conformer | shape | ΔE (kcal/mol) |
| --- | --- | --- |
| 1 | C1-S2-C3-C4 -107°; S2-C3-C4-O5 -100°; C3-C4-C6-O7 12°; C4-C6-C8-C9 88°; C6-C8-C9-C10 -67°; hydrogen bond O11-H···O5 2.06 Å | 0.00 |
| 2 | C1-S2-C3-C4 74°; S2-C3-C4-O5 -93°; C3-C4-C6-O7 2°; C4-C6-C8-C9 -98°; C6-C8-C9-C10 63° | 0.07 |
| 3 | C1-S2-C3-C4 -166°; S2-C3-C4-O5 -34°; C3-C4-C6-O7 24°; C4-C6-C8-C9 84°; C6-C8-C9-C10 -57° | 0.55 |
| 4 | C1-S2-C3-C4 -64°; S2-C3-C4-O5 -3°; C3-C4-C6-O7 14°; C4-C6-C8-C9 96°; C6-C8-C9-C10 -58° | 0.97 |
| 5 | C1-S2-C3-C4 65°; S2-C3-C4-O5 4°; C3-C4-C6-O7 -22°; C4-C6-C8-C9 -57°; C6-C8-C9-C10 -55° | 1.16 |

C=C(C)NC(=O)Nc1cccs1

| conformer | shape | ΔE (kcal/mol) |
| --- | --- | --- |
| 1 | C1-C2-N4-C5 -29°; C2-N4-C5-O6 171°; N4-C5-N7-C8 -178°; C5-N7-C8-C9 179° | 0.00 |
| 2 | C1-C2-N4-C5 1°; C2-N4-C5-O6 1°; N4-C5-N7-C8 -180°; C5-N7-C8-C9 179° | 1.02 |
| 3 | C1-C2-N4-C5 159°; C2-N4-C5-O6 0°; N4-C5-N7-C8 -178°; C5-N7-C8-C9 179° | 1.33 |
| 4 | C1-C2-N4-C5 0°; C2-N4-C5-O6 0°; N4-C5-N7-C8 180°; C5-N7-C8-C9 0° | 2.04 |
| 5 | C1-C2-N4-C5 -180°; C2-N4-C5-O6 0°; N4-C5-N7-C8 180°; C5-N7-C8-C9 0° | 2.54 |

CN(C)c1cc(F)oc1S(C)(=O)=O

| conformer | shape | ΔE (kcal/mol) |
| --- | --- | --- |
| 1 | C1-N2-C4-C5 7°; O8-C9-S10-C11 -68° | 0.00 |
| 2 | C1-N2-C4-C5 129°; O8-C9-S10-C11 60° | 0.05 |
| 3 | C1-N2-C4-C5 165°; O8-C9-S10-C11 30° | 1.21 |